Interaction energies (calculated, gas phase, molecules kept rigid in the shapes that they have in contact, zero with the same shapes far apart, ±0.4 kJ/mol)

**COCCN=O and C#C (acetylene), O···C**

distance (Å): energy (kJ/mol)
2.77: -4.2
2.97: -12.4
3.17: -14.2
3.37: -13.3
3.57: -11.3
3.87: -8.3
4.17: -5.8
4.67: -3.1
5.17: -1.6
6.17: -0.5
7.17: -0.2
9.17: 0.0

**C=NCC(C)=O and CC(C)=O (acetone), O···C**

2.66: -19.9
2.86: -27.8
3.06: -29.7
3.26: -28.6
3.46: -26.1
3.76: -21.7
4.06: -17.6
4.56: -12.2
5.06: -8.5
6.06: -4.4
7.06: -2.6
9.06: -1.1

**CC(=O)[O-] (acetate) and CCO (ethanol), O···H**

1.29: -45.7
1.49: -82.6
1.69: -90.4
1.89: -86.2
2.09: -77.6
2.39: -63.7
2.69: -51.5
3.19: -36.7
3.69: -26.9
4.69: -15.9
5.69: -10.2
7.69: -5.3

**CNC (dimethylamine) and CC(C)(C)C (neopentane), N···C**

3.37: -6.4
3.57: -10.1
3.77: -11.0
3.97: -10.5
4.17: -9.4
4.47: -7.4
4.77: -5.6
5.27: -3.4
5.77: -2.1
6.77: -0.8
7.77: -0.4
9.77: -0.1